Isomers, computed (isolated molecules, 298.15 K)

C11H18N2OS (±1 kJ/mol):

| isomer | enthalpy above the lowest of these (kJ/mol) |
| --- | --- |
| O/N=C\[C@@]12CCCS[C@@]13NCC[C@H]3CC2 | 0.0 |
| O/N=C\[C@@]12CCCS[C@]13NCC[C@@H]3CC2 | 10.8 |
| O/N=C/[C@@]12CCCS[C@@]13NCC[C@@H]3CC2 | 40.0 |
| O/N=C\[C@@]12CCCS[C@@]13NCC[C@@H]3CC2 | 57.9 |

C12H17NO2 (±3 kJ/mol):

| isomer | enthalpy above the lowest of these (kJ/mol) |
| --- | --- |
| CC(C)COC(=O)c1cccc(CN)c1 | 0.0 |
| CC(C)CC(=O)[C@@H](O)c1ccc(N)cc1 | 15.4 |
| CCC/C(=N\COc1ccccc1)OC | 118.6 |
| CN(C)C[C@@H](CC=O)Oc1ccccc1 | 151.4 |

C13H14N2O3S (±1.2 kJ/mol):

| isomer | enthalpy above the lowest of these (kJ/mol) |
| --- | --- |
| C#C[C@@]1(C(=O)N[C@H]2SCCc3conc32)CCCO1 | 0.0 |
| C#C[C@@]1(C(=O)N[C@@H]2SCCc3conc32)CCCO1 | 0.2 |

C10H16O2 (±0.9 kJ/mol):

| isomer | enthalpy above the lowest of these (kJ/mol) |
| --- | --- |
| C=CCCC(=O)/C=C(\O)C(C)C | 0.0 |
| C=CCCC(=O)/C=C(/O)C(C)C | 46.7 |